Electron affinities of radicals, computed (gas phase, 298.15 K, machine-learned potential, ±2 kJ/mol)

radical: anion; electron affinity (kJ/mol)
- [NH]Cc1ccc2cc(Cl)oc2c1: [NH-]Cc1ccc2cc(Cl)oc2c1; 114
- C#CCN(C)C(=O)[CH]CC: C#CCN(C)C(=O)[CH-]CC; 158
- FC(F)(F)c1ccc2ccc([S])cc2n1: FC(F)(F)c1ccc2ccc([S-])cc2n1; 284
- [CH2]C(=O)c1cc([N+](=O)[O-])nc(C=O)n1: [CH2-]C(=O)c1cc([N+](=O)[O-])nc(C=O)n1; 290
- [C]#CCN(C)C(=O)CCC: [C-]#CCN(C)C(=O)CCC; 325